Calculated conformers (gas phase, atoms numbered as in the SMILES, hydrogens last, machine-learned potential, ±0.004 eV)

CP(C)[P@@H]CCc1ccccc1

conformer: shape | energy above the lowest (eV)
1: C1-P2-P4-C5 92°; P2-P4-C5-C6 49°; P4-C5-C6-C7 62°; C5-C6-C7-C8 72° | 0.000
2: C1-P2-P4-C5 -178°; P2-P4-C5-C6 168°; P4-C5-C6-C7 -67°; C5-C6-C7-C8 -74° | 0.018
3: C1-P2-P4-C5 -177°; P2-P4-C5-C6 -81°; P4-C5-C6-C7 -180°; C5-C6-C7-C8 89° | 0.020
4: C1-P2-P4-C5 87°; P2-P4-C5-C6 175°; P4-C5-C6-C7 -64°; C5-C6-C7-C8 104° | 0.021
5: C1-P2-P4-C5 -174°; P2-P4-C5-C6 172°; P4-C5-C6-C7 177°; C5-C6-C7-C8 92° | 0.031

CP(C)[P@@H]Cc1cccs1

1: C1-P2-P4-C5 99°; P2-P4-C5-C6 -64°; P4-C5-C6-C7 107° | 0.000
2: C1-P2-P4-C5 -86°; P2-P4-C5-C6 51°; P4-C5-C6-C7 78° | 0.018
3: C1-P2-P4-C5 -162°; P2-P4-C5-C6 -68°; P4-C5-C6-C7 -65° | 0.019
4: C1-P2-P4-C5 -26°; P2-P4-C5-C6 -77°; P4-C5-C6-C7 -49° | 0.055
5: C1-P2-P4-C5 -74°; P2-P4-C5-C6 167°; P4-C5-C6-C7 82° | 0.088